## Reaction energies (calculated, gas phase, 298.15 K, ±4 kJ/mol)

reaction: type | ΔH (kJ/mol) | ΔG (kJ/mol) | log10 K
- CP(C)C1CC(=O)NC1=O + ClCl -> CP(C)C1(Cl)CC(=O)NC1=O + Cl: chlorination of a saturated carbon | -108 | -105 | 18.4
- CS(=O)(=O)C1C(=O)NC(=O)C1C(F)(F)F + C -> CC1C(=O)NC(=O)C1S(C)(=O)=O + FC(F)F: exchange of groups with methane | 7 | -1 | 0.2
- CS(=O)(=O)C1C(=O)NC(=O)C1c1ccc(Cl)cc1 + ClCl -> CS(=O)(=O)C1(Cl)C(=O)NC(=O)C1c1ccc(Cl)cc1 + Cl: chlorination of a saturated carbon | -97 | -93 | 16.3
- CS(=O)(=O)C1C(=O)NC(=O)C1c1ccncc1 + O[N+](=O)[O-] -> CS(=O)(=O)C1C(=O)NC(=O)C1c1ccncc1[N+](=O)[O-] + O: nitration of the aromatic ring with nitric acid | -117 | -108 | 18.9